Computed binding of pairs of molecules (gas phase, best geometry found, against the relaxed molecules far apart, from a machine-learned potential, ±0.4 kJ/mol)

{"pair": "C[P@@H]C(=O)O with OC=O", "interaction_energy_kj_per_mol": -64.8, "closest_contact": "O···H 1.67 Å"}